Heats of reaction (computed, gas phase, 298.15 K, machine-learned potential, ±0.7 kcal/mol)

reaction: type | reaction enthalpy (kcal/mol)
- CS(=O)(=O)c1cccc(F)n1 + ClCl → O=S(=O)(CCl)c1cccc(F)n1 + Cl: chlorination of a saturated carbon | -23.0
- CS(=O)(=O)c1cccc(F)n1 + O[N+](=O)[O-] → CS(=O)(=O)c1cc([N+](=O)[O-])cc(F)n1 + O: nitration of the aromatic ring with nitric acid | -24.3
- CS(=O)(=O)c1cccc(F)n1 + O[N+](=O)[O-] → CS(=O)(=O)c1ccc([N+](=O)[O-])c(F)n1 + O: nitration of the aromatic ring with nitric acid | -19.7
- CS(=O)(=O)c1cccc(F)n1 + ClCl → CS(=O)(=O)c1ccc(Cl)c(F)n1 + Cl: chlorination of the aromatic ring | -25.4
- CS(=O)(=O)c1cccc(F)n1 + ClCl → CS(=O)(=O)c1cc(Cl)cc(F)n1 + Cl: chlorination of the aromatic ring | -27.6
- CS(=O)(=O)c1cccc(N)n1 + ClCl → CS(=O)(=O)c1cc(Cl)cc(N)n1 + Cl: chlorination of the aromatic ring | -28.6
- CS(=O)(=O)c1cccc(N)n1 + O[N+](=O)[O-] → CS(=O)(=O)c1cc([N+](=O)[O-])cc(N)n1 + O: nitration of the aromatic ring with nitric acid | -26.6
- CS(=O)(=O)c1cccc(N)n1 + ClCl → CS(=O)(=O)c1ccc(Cl)c(N)n1 + Cl: chlorination of the aromatic ring | -28.9
- CS(=O)(=O)c1cccc(N)n1 + O[N+](=O)[O-] → CS(=O)(=O)c1ccc([N+](=O)[O-])c(N)n1 + O: nitration of the aromatic ring with nitric acid | -29.0
- CS(=O)(=O)c1cccc(N)n1 + ClCl → Nc1cccc(S(=O)(=O)CCl)n1 + Cl: chlorination of a saturated carbon | -23.4
- CS(=O)(=O)c1cccc(O)n1 + O[N+](=O)[O-] → CS(=O)(=O)c1nc(O)ccc1[N+](=O)[O-] + O: nitration of the aromatic ring with nitric acid | -19.2
- CS(=O)(=O)c1cccc(O)n1 + O[N+](=O)[O-] → CS(=O)(=O)c1ccc([N+](=O)[O-])c(O)n1 + O: nitration of the aromatic ring with nitric acid | -25.6
- CS(=O)(=O)c1cccc(O)n1 + ClCl → O=S(=O)(CCl)c1cccc(O)n1 + Cl: chlorination of a saturated carbon | -23.2
- CS(=O)(=O)c1cccc(O)n1 + ClCl → CS(=O)(=O)c1cc(Cl)cc(O)n1 + Cl: chlorination of the aromatic ring | -28.1
- CS(=O)(=O)c1cccc(O)n1 + ClCl → CS(=O)(=O)c1ccc(Cl)c(O)n1 + Cl: chlorination of the aromatic ring | -26.1